Calculated conformers (gas phase, atoms numbered as in the SMILES, hydrogens last, machine-learned potential, ±0.4 kJ/mol):

**COc1ccc(COC(=O)/C=C\CCl)cc1**

conformer: shape | ΔE (kJ/mol)
1: C1-O2-C3-C4 1°; C5-C6-C7-O8 -99°; C6-C7-O8-C9 83°; C7-O8-C9-O10 3°; O8-C9-C11-C12 169° | 0.00
2: C1-O2-C3-C4 -180°; C5-C6-C7-O8 -80°; C6-C7-O8-C9 -85°; C7-O8-C9-O10 -2°; O8-C9-C11-C12 169° | 0.07
3: C1-O2-C3-C4 0°; C5-C6-C7-O8 -86°; C6-C7-O8-C9 -87°; C7-O8-C9-O10 -1°; O8-C9-C11-C12 170° | 0.60
4: C1-O2-C3-C4 179°; C5-C6-C7-O8 -92°; C6-C7-O8-C9 -179°; C7-O8-C9-O10 -1°; O8-C9-C11-C12 -170° | 2.97
5: C1-O2-C3-C4 179°; C5-C6-C7-O8 -88°; C6-C7-O8-C9 179°; C7-O8-C9-O10 0°; O8-C9-C11-C12 170° | 3.02

**OB(O)c1ccc2nncnc2c1CO[C@H]1CC[C@H]2OCCC[C@H]21**

1: H25-O1-B2-O3 5°; O1-B2-O3-H26 -179°; O1-B2-C4-C5 -104°; C12-C13-C14-O15 -150°; C13-C14-O15-C16 -160°; C18 on C19 axial; C16 on C24 equatorial | 0.00
2: H25-O1-B2-O3 -178°; O1-B2-O3-H26 -179°; O1-B2-C4-C5 -87°; C12-C13-C14-O15 -173°; C13-C14-O15-C16 -178°; C18 on C19 axial; C16 on C24 equatorial | 9.33
3: H25-O1-B2-O3 -4°; O1-B2-O3-H26 10°; O1-B2-C4-C5 57°; C12-C13-C14-O15 -138°; C13-C14-O15-C16 73° | 16.43
4: H25-O1-B2-O3 -2°; O1-B2-O3-H26 2°; O1-B2-C4-C5 148°; C12-C13-C14-O15 95°; C13-C14-O15-C16 -162°; C18 on C19 axial; C16 on C24 equatorial | 21.98
5: H25-O1-B2-O3 -7°; O1-B2-O3-H26 6°; O1-B2-C4-C5 61°; C12-C13-C14-O15 -149°; C13-C14-O15-C16 -179° | 25.12